Bonds broken and formed, computed (isolated molecules, 298.15 K, bond dissociation enthalpies in kcal/mol, ±0.6 kcal/mol)

CC(=O)c1ccc2ccc(N(C)C)cc2n1 + Cl -> CC(=O)c1ccc2ccc(Cl)cc2n1 + CNC; broken C-N in CC(=O)c1ccc2ccc(N(C)C)cc2n1 96.0, Cl-H in Cl 103.0; formed C-Cl in CC(=O)c1ccc2ccc(Cl)cc2n1 96.7, N-H in CNC 93.8; ΔH 199.0 - 190.5 = 8.5 kcal/mol